# Computed conformers (gas phase, atoms numbered as in the SMILES, hydrogens last, ±0.004 eV)

## CCOc1ccc([C@H](C)NC(=O)[C@@H]2CCNC2)nn1

{"conformer": "1", "shape": "C1-C2-O3-C4 -179°; C2-O3-C4-C5 180°; C6-C7-C8-C9 -72°; C7-C8-N10-C11 -159°; C8-N10-C11-O12 -2°", "relative_energy_ev": 0.000}
{"conformer": "2", "shape": "C1-C2-O3-C4 -179°; C2-O3-C4-C5 -180°; C6-C7-C8-C9 -70°; C7-C8-N10-C11 -161°; C8-N10-C11-O12 -1°", "relative_energy_ev": 0.007}
{"conformer": "3", "shape": "C1-C2-O3-C4 81°; C2-O3-C4-C5 -178°; C6-C7-C8-C9 -70°; C7-C8-N10-C11 -163°; C8-N10-C11-O12 0°", "relative_energy_ev": 0.028}
{"conformer": "4", "shape": "C1-C2-O3-C4 180°; C2-O3-C4-C5 -180°; C6-C7-C8-C9 -137°; C7-C8-N10-C11 -75°; C8-N10-C11-O12 -8°", "relative_energy_ev": 0.052}
{"conformer": "5", "shape": "C1-C2-O3-C4 179°; C2-O3-C4-C5 -179°; C6-C7-C8-C9 -117°; C7-C8-N10-C11 -66°; C8-N10-C11-O12 -14°", "relative_energy_ev": 0.062}

## CC(=O)N[C@H](CO)c1cccnc1C#C[C@H]1CCCNC1

{"conformer": "1", "shape": "C1-C2-N4-C5 180°; C2-N4-C5-C6 -148°; N4-C5-C6-O7 -54°; C5-C6-O7-H29 -173°; N4-C5-C8-C9 21°; C15 on C16 equatorial", "relative_energy_ev": 0.000}
{"conformer": "2", "shape": "C1-C2-N4-C5 -171°; C2-N4-C5-C6 -140°; N4-C5-C6-O7 177°; C5-C6-O7-H29 70°; N4-C5-C8-C9 -125°; C15 on C16 equatorial", "relative_energy_ev": 0.028}
{"conformer": "3", "shape": "C1-C2-N4-C5 166°; C2-N4-C5-C6 -166°; N4-C5-C6-O7 55°; C5-C6-O7-H29 177°; N4-C5-C8-C9 22°; C15 on C16 equatorial", "relative_energy_ev": 0.029}
{"conformer": "4", "shape": "C1-C2-N4-C5 180°; C2-N4-C5-C6 -85°; N4-C5-C6-O7 -72°; C5-C6-O7-H29 51°; N4-C5-C8-C9 -138°; C15 on C16 equatorial", "relative_energy_ev": 0.055}
{"conformer": "5", "shape": "C1-C2-N4-C5 172°; C2-N4-C5-C6 66°; N4-C5-C6-O7 168°; C5-C6-O7-H29 70°; N4-C5-C8-C9 98°; C15 on C16 equatorial", "relative_energy_ev": 0.105}

## CC(=O)C[C@H]1CNC1=O

{"conformer": "1", "shape": "C1-C2-C4-C5 173°; C2-C4-C5-C6 73°", "relative_energy_ev": 0.000}
{"conformer": "2", "shape": "C1-C2-C4-C5 -99°; C2-C4-C5-C6 -51°", "relative_energy_ev": 0.030}
{"conformer": "3", "shape": "C1-C2-C4-C5 106°; C2-C4-C5-C6 -176°", "relative_energy_ev": 0.058}

## NCOC(=S)C[N+](=O)[O-]

{"conformer": "1", "shape": "H10-N1-C2-O3 -58°; N1-C2-O3-C4 -74°; C2-O3-C4-S5 -5°; O3-C4-C6-N7 -49°; C4-C6-N7-O8 -51°", "relative_energy_ev": 0.000}
{"conformer": "2", "shape": "H10-N1-C2-O3 -58°; N1-C2-O3-C4 -74°; C2-O3-C4-S5 -4°; O3-C4-C6-N7 -37°; C4-C6-N7-O8 -63°", "relative_energy_ev": 0.002}
{"conformer": "3", "shape": "H10-N1-C2-O3 67°; N1-C2-O3-C4 -76°; C2-O3-C4-S5 4°; O3-C4-C6-N7 41°; C4-C6-N7-O8 60°", "relative_energy_ev": 0.010}
{"conformer": "4", "shape": "H10-N1-C2-O3 62°; N1-C2-O3-C4 175°; C2-O3-C4-S5 4°; O3-C4-C6-N7 39°; C4-C6-N7-O8 -120°", "relative_energy_ev": 0.041}
{"conformer": "5", "shape": "H10-N1-C2-O3 -103°; N1-C2-O3-C4 75°; C2-O3-C4-S5 -1°; O3-C4-C6-N7 -44°; C4-C6-N7-O8 126°", "relative_energy_ev": 0.126}

## CC(=O)NCNS(C)(=O)=O

{"conformer": "1", "shape": "C1-C2-N4-C5 -169°; C2-N4-C5-N6 65°; N4-C5-N6-S7 69°; C5-N6-S7-C8 114°", "relative_energy_ev": 0.000}
{"conformer": "2", "shape": "C1-C2-N4-C5 173°; C2-N4-C5-N6 -66°; N4-C5-N6-S7 -70°; C5-N6-S7-C8 -109°", "relative_energy_ev": 0.001}
{"conformer": "3", "shape": "C1-C2-N4-C5 179°; C2-N4-C5-N6 63°; N4-C5-N6-S7 71°; C5-N6-S7-C8 -83°", "relative_energy_ev": 0.077}

## CCN1[C@H](C(=O)OC)C[C@@H]2[C@H](O)S[C@H]21

{"conformer": "1", "shape": "C1-C2-N3-C4 -174°; N3-C4-C5-O6 -68°; C4-C5-O7-C8 -179°; C10-C11-O12-H28 -164°", "relative_energy_ev": 0.000}
{"conformer": "2", "shape": "C1-C2-N3-C4 -169°; N3-C4-C5-O6 116°; C4-C5-O7-C8 178°; C10-C11-O12-H28 -164°", "relative_energy_ev": 0.016}
{"conformer": "3", "shape": "C1-C2-N3-C4 -65°; N3-C4-C5-O6 120°; C4-C5-O7-C8 180°; C10-C11-O12-H28 -165°", "relative_energy_ev": 0.039}
{"conformer": "4", "shape": "C1-C2-N3-C4 78°; N3-C4-C5-O6 -88°; C4-C5-O7-C8 -175°; C10-C11-O12-H28 -165°", "relative_energy_ev": 0.105}
{"conformer": "5", "shape": "C1-C2-N3-C4 -171°; N3-C4-C5-O6 111°; C4-C5-O7-C8 177°; C10-C11-O12-H28 92°", "relative_energy_ev": 0.136}